**Computed isomers of C11H11NO4 (gas phase, 298.15 K, ±0.011 eV)**

isomer: enthalpy above the lowest of these (eV)
O=C(/C=C(\O)Cc1ccccc1)C[N+](=O)[O-]: 0.000
O=C(/C=C(/O)Cc1ccccc1)C[N+](=O)[O-]: 0.396